# Reaction enthalpies from bond strengths, computed (isolated molecules, 298.15 K, bond dissociation enthalpies in kJ/mol, ±2 kJ/mol)

NC(=O)c1ccc(C(F)(F)F)o1 + hydrogen peroxide, OO → O=C(O)c1ccc(C(F)(F)F)o1 + hydroxylamine, NO
Broken: C-N in NC(=O)c1ccc(C(F)(F)F)o1 426.3, O-O in hydrogen peroxide, OO 209.5
Formed: C-O in O=C(O)c1ccc(C(F)(F)F)o1 457.2, N-O in hydroxylamine, NO 265.9
ΔH = 635.8 - 723.1 = -87.3 kJ/mol

NC(=O)c1ccc(O)o1 + ammonia, N → hydrazine, NN + O=Cc1ccc(O)o1
Broken: N-C in NC(=O)c1ccc(O)o1 410.7, N-H in ammonia, N 448.6
Formed: N-N in hydrazine, NN 273.5, C-H in O=Cc1ccc(O)o1 378.7
ΔH = 859.3 - 652.2 = 207.1 kJ/mol

NC(=O)c1ccc([N+](=O)[O-])o1 + hydrogen, [H][H] → formamide, NC=O + 2-nitrofuran, O=[N+]([O-])c1ccco1
Broken: C-C in NC(=O)c1ccc([N+](=O)[O-])o1 460.9, H-H in hydrogen, [H][H] 435.4
Formed: C-H in formamide, NC=O 392.6, C-H in 2-nitrofuran, O=[N+]([O-])c1ccco1 505.6
ΔH = 896.3 - 898.2 = -1.9 kJ/mol